**Computed bond dissociation enthalpies (isolated molecules, 298.15 K, from a machine-learned potential, ±1.9 kJ/mol)**

O=[N+]([O-])CC=CS

bond  radicals formed              bond dissociation enthalpy (kJ/mol)
C-H   O=[N+]([O-])C[C]=CS + [H]    461.3
C-H   O=[N+]([O-])CC=[C]S + [H]    442.8
C-C   [CH2][N+](=O)[O-] + [CH]=CS  422.6
C-S   [CH]=CC[N+](=O)[O-] + [SH]   366.6
S-H   O=[N+]([O-])CC=C[S] + [H]    342.9
C-H   O=[N+]([O-])[CH]C=CS + [H]   340.0
C-N   O=[N+][O-] + [CH2]C=CS       182.3

O=C(CC1CC1)NCO

bond  radicals formed           bond dissociation enthalpy (kJ/mol)
N-H   O=C(CC1CC1)[N]CO + [H]    457.3
C-H   O=C(CC1[CH]C1)NCO + [H]   455.8
O-H   [O]CNC(=O)CC1CC1 + [H]    450.4
C-H   O=C(C[C]1CC1)NCO + [H]    445.0
C-N   [NH]C(=O)CC1CC1 + [CH2]O  413.6
C-N   O=[C]CC1CC1 + [NH]CO      411.7
C-H   O=C(CC1CC1)N[CH]O + [H]   408.1
C-C   [CH2]C(=O)NCO + [CH]1CC1  399.7
C-O   [CH2]NC(=O)CC1CC1 + [OH]  388.9
C-H   O=C([CH]C1CC1)NCO + [H]   381.3
C-C   O=[C]NCO + [CH2]C1CC1     363.6

C#CC1CN(N)CCO1

bond  radicals formed          bond dissociation enthalpy (kJ/mol)
C-H   [C]#CC1CN(N)CCO1 + [H]   558.2
C-C   [C]#C + NN1C[CH]OCC1     503.2
C-H   C#CC1CN(N)C[CH]O1 + [H]  407.2
C-H   C#CC1[CH]N(N)CCO1 + [H]  394.6
C-H   C#CC1CN(N)[CH]CO1 + [H]  393.9
C-H   C#C[C]1CN(N)CCO1 + [H]   361.3
N-H   C#CC1CN([NH])CCO1 + [H]  344.7
N-N   C#CC1C[N]CCO1 + [NH2]    268.1

CSCC=NCBr

bond  radicals formed      bond dissociation enthalpy (kJ/mol)
C-H   CSC[C]=NCBr + [H]    415.8
C-H   [CH2]SCC=NCBr + [H]  396.8
C-H   CSCC=N[CH]Br + [H]   364.3
C-C   [CH2]SC + [CH]=NCBr  358.9
C-H   CS[CH]C=NCBr + [H]   348.7
C-S   [CH3] + [S]CC=NCBr   317.5
C-N   CSCC=[N] + [CH2]Br   312.8
C-S   C[S] + [CH2]C=NCBr   263.1
C-Br  [CH2]N=CCSC + [Br]   243.7

CC(C)CC(O)=CCl

bond  radicals formed           bond dissociation enthalpy (kJ/mol)
C-H   CC(C)CC(O)=[C]Cl + [H]    477.6
C-O   CC(C)C[C]=CCl + [OH]      463.4
C-C   [CH2]C(C)C + O[C]=CCl     445.6
C-H   [CH2]C(C)CC(O)=CCl + [H]  426.2
C-Cl  [CH]=C(O)CC(C)C + [Cl]    413.3
C-H   C[C](C)CC(O)=CCl + [H]    407.5
C-C   [CH3] + C[CH]CC(O)=CCl    374.3
C-H   CC(C)[CH]C(O)=CCl + [H]   372.6
O-H   CC(C)CC([O])=CCl + [H]    352.0
C-C   C[CH]C + [CH2]C(O)=CCl    317.9

NCc1ccns1

bond  radicals formed       bond dissociation enthalpy (kJ/mol)
C-H   NCc1[c]cns1 + [H]     485.9
C-H   NCc1c[c]ns1 + [H]     461.6
N-H   [NH]Cc1ccns1 + [H]    423.5
C-C   [CH2]N + [c]1ccns1    419.3
C-H   N[CH]c1ccns1 + [H]    329.4
C-N   [NH2] + [CH2]c1ccns1  304.0

CSCN=CCC=O

bond  radicals formed       bond dissociation enthalpy (kJ/mol)
C-H   CSCN=[C]CC=O + [H]    407.7
C-H   [CH2]SCN=CCC=O + [H]  395.8
C-H   CSCN=CC[C]=O + [H]    374.1
C-H   CSCN=C[CH]C=O + [H]   351.9
C-C   [CH]=NCSC + [CH2]C=O  347.7
C-H   CS[CH]N=CCC=O + [H]   337.4
C-S   [CH3] + O=CCC=NC[S]   311.5
C-C   [CH2]C=NCSC + [CH]=O  297.7
C-N   [CH2]SC + [N]=CCC=O   284.8
C-S   C[S] + [CH2]N=CCC=O   257.0